Computed enthalpies of isomers (isolated molecules, 298.15 K)

**C9H13F3O2 (±1 kJ/mol)**

isomer: enthalpy above the lowest of these (kJ/mol)
C=CO[C@@H](/C=C\C(C)C)OC(F)(F)F: 6
C=CO[C@@H](/C=C/C(C)C)OC(F)(F)F: 0

**C10H17NO (±0.9 kJ/mol)**

C=C[C@@H]1CCC[C@@H](NC(C)=O)C1: 3
C=C[C@@H]1CCC[C@H](NC(C)=O)C1: 0

**C11H19NO (±2 kJ/mol)**

CN1CCC[C@@H]1C(=O)CC1CCC1: 216
C[C@@]1(C(N)=O)CC[C@H]2CCCC[C@@H]21: 0